## Reaction thermochemistry, computed (gas phase, 298.15 K, ±2 kJ/mol)

reaction,type,heat of reaction (kJ/mol),ΔG (kJ/mol)
CCCOC(=O)C(O)O ⇌ CCCOC(=O)C(=O)O + hydrogen ([H][H]),loss of hydrogen from the alcohol,30,-5
S=CCc1cccs1 + chlorine (ClCl) ⇌ S=CCc1sccc1Cl + hydrogen chloride (Cl),chlorination of the aromatic ring,-119,-117
Brc1ncn[nH]1 + chlorine (ClCl) ⇌ Clc1n[nH]c(Br)n1 + hydrogen chloride (Cl),chlorination of the aromatic ring,-109,-107